Calculated isomers (isolated molecules, 298.15 K, from a machine-learned potential, ±0.2 kcal/mol)

C5H10SSi

isomer	relative enthalpy (kcal/mol)
[SiH3][C@H]1C[C@@H]1/C=C\S	6.3
C=CS[C@H]([SiH3])C=C	4.8
[SiH3]/C(=C/S)C1CC1	5.7
C=CCS/C=C/[SiH3]	2.4
C=C(C)CC([SiH3])=S	0.0

C13H24O

isomer	relative enthalpy (kcal/mol)
OCC[C@H]1CCC[C@H]2CCC[C@H]2CC1	1.5
OCC[C@H]1CCC[C@@H]2CCC[C@@H]2CC1	3.0
OCC[C@H]1CCC[C@@H]2CCC[C@H]2CC1	1.8
OCC[C@H]1CCC[C@H]2CCC[C@@H]2CC1	0.0

C12H10ClF3S

isomer	relative enthalpy (kcal/mol)
C=C[C@H](S/C=C/C(F)(F)F)c1ccc(Cl)cc1	0.0
C=C[C@H](S/C=C\C(F)(F)F)c1ccc(Cl)cc1	2.2

C5H7FO

isomer	relative enthalpy (kcal/mol)
C=C(C)[C@H]1O[C@@H]1F	0.3
C=C(C)[C@H]1O[C@H]1F	0.0

C10H20N2O

isomer	relative enthalpy (kcal/mol)
CCO[C@]12CCCN[C@@H]1CCNC2	1.0
CCO[C@]12CCCN[C@H]1CCNC2	0.0

C7H13F3O2Si

isomer	relative enthalpy (kcal/mol)
C[Si](C)(C)C/C(O)=C\OC(F)(F)F	3.4
C[Si](C)(C)C/C(O)=C/OC(F)(F)F	0.0